**Computed enthalpies of homolysis (isolated molecules, 298.15 K, ±0.5 kcal/mol)**

COC(F)CCC(C)=O

bond	radicals formed	enthalpy of homolysis (kcal/mol)
C-O	[CH3] + CC(=O)CCC([O])F	83.2
C-O	C[O] + CC(=O)CC[CH]F	96.0
C-F	CO[CH]CCC(C)=O + [F]	118.7
C-C	CO[CH]F + [CH2]CC(C)=O	93.7
C-C	[CH2]C(F)OC + [CH2]C(C)=O	87.1
C-C	[CH2]CC(F)OC + C[C]=O	84.6
C-C	COC(F)CC[C]=O + [CH3]	85.2
C-H	[CH2]OC(F)CCC(C)=O + [H]	98.2
C-H	CO[C](F)CCC(C)=O + [H]	99.3
C-H	COC(F)[CH]CC(C)=O + [H]	101.5
C-H	COC(F)C[CH]C(C)=O + [H]	92.9
C-H	[CH2]C(=O)CCC(F)OC + [H]	96.5

COCC(C)F

bond	radicals formed	enthalpy of homolysis (kcal/mol)
C-O	[CH3] + CC(F)C[O]	83.7
C-O	C[O] + [CH2]C(C)F	86.0
C-C	[CH2]OC + C[CH]F	87.3
C-C	COC[CH]F + [CH3]	93.0
C-F	C[CH]COC + [F]	114.8
C-H	[CH2]OCC(C)F + [H]	96.7
C-H	CO[CH]C(C)F + [H]	94.5
C-H	COC[C](C)F + [H]	98.4
C-H	[CH2]C(F)COC + [H]	103.3

COCC(F)C1CO1

bond	radicals formed	enthalpy of homolysis (kcal/mol)
C-O	[CH3] + [O]CC(F)C1CO1	83.8
C-O	C[O] + [CH2]C(F)C1CO1	85.7
C-C	[CH2]OC + F[CH]C1CO1	86.0
C-F	COC[CH]C1CO1 + [F]	110.6
C-C	COC[CH]F + [CH]1CO1	96.8
C-H	[CH2]OCC(F)C1CO1 + [H]	96.7
C-H	CO[CH]C(F)C1CO1 + [H]	94.7
C-H	COC[C](F)C1CO1 + [H]	97.6
C-H	COCC(F)[C]1CO1 + [H]	103.5
C-H	COCC(F)C1[CH]O1 + [H]	103.8